Computed conformers (isolated molecules, atoms numbered as in the SMILES, hydrogens last, ±0.1 kcal/mol)

C[Si](C)(C)[C@@H]1CCC[C@@H](F)[C@@H](C(F)F)C1

conformer  shape                                    ΔE (kcal/mol)
1          C1-Si2-C5-C6 -32°; C9-C11-C12-F13 -175°  0.00
2          C1-Si2-C5-C6 58°; C9-C11-C12-F13 66°     0.33
3          C1-Si2-C5-C6 91°; C9-C11-C12-F13 -59°    1.15
4          C1-Si2-C5-C6 57°; C9-C11-C12-F13 -179°   1.19
5          C1-Si2-C5-C6 -60°; C9-C11-C12-F13 -52°   2.02

C[Si](C)(C)[C@@H]1CCC[C@H](F)[C@@H](C(F)F)C1

conformer  shape                                     ΔE (kcal/mol)
1          C1-Si2-C5-C6 -176°; C9-C11-C12-F13 -170°  0.00
2          C1-Si2-C5-C6 177°; C9-C11-C12-F13 63°     1.42
3          C1-Si2-C5-C6 -56°; C9-C11-C12-F13 65°     2.44
4          C1-Si2-C5-C6 54°; C9-C11-C12-F13 -173°    2.86
5          C1-Si2-C5-C6 176°; C9-C11-C12-F13 165°    3.54

C[Si](C)(C)[C@@H]1CCC[C@H](F)[C@H](C(F)F)C1

conformer  shape                                   ΔE (kcal/mol)
1          C1-Si2-C5-C6 -48°; C9-C11-C12-F13 172°  0.00
2          C1-Si2-C5-C6 -60°; C9-C11-C12-F13 177°  0.90
3          C1-Si2-C5-C6 177°; C9-C11-C12-F13 -75°  2.05
4          C1-Si2-C5-C6 -51°; C9-C11-C12-F13 -70°  3.61
5          C1-Si2-C5-C6 177°; C9-C11-C12-F13 44°   5.20